Isomers, computed (gas phase, 298.15 K):

C12H18N3O3P (±3 kJ/mol):

isomer                                     ΔH relative to the lowest isomer listed (kJ/mol)
CCc1nc(C(=O)OC)ncc1C[P@@](C)CC(N)=O        0.0
CC[C@@H](C(C)=O)c1nonc1C[C@@H](OC#N)P(C)C  368.3

C9H19NS (±0.9 kJ/mol):

isomer                     ΔH relative to the lowest isomer listed (kJ/mol)
CS[C@@H]1CCCC[C@H]1N(C)C   0.0
CS[C@@H]1CCCC[C@@H]1N(C)C  3.9

C13H13ClO2 (±1.1 kJ/mol):

isomer                                   ΔH relative to the lowest isomer listed (kJ/mol)
CC(=O)O/C=C/[C@@H]1C[C@H]1c1ccc(Cl)cc1   2.3
CC(=O)O/C=C\[C@@H]1C[C@@H]1c1ccc(Cl)cc1  0.3
CC(=O)O/C=C\[C@@H]1C[C@H]1c1ccc(Cl)cc1   0.0
CC(=O)O/C=C/[C@@H]1C[C@@H]1c1ccc(Cl)cc1  2.1